# Tautomers (calculated, isolated molecules, 298.15 K, from a machine-learned potential, ±2 kJ/mol)

tautomer A: tautomer B, ΔH (A to B) (kJ/mol), ΔG (A to B) (kJ/mol), B at equilibrium (%)
- CC(C)C1=CNC(=Cc2ccccc2)N=C1: CC(C)c1cnc(Cc2ccccc2)nc1, -83, -83, >99
- CC(C)c1cnc(=N)[nH]c1: CC(C)c1cnc(N)nc1, -73, -72, >99
- CC(C)c1cnc(=S)[nH]c1: CC(C)c1cnc(S)nc1, -30, -31, >99
- CC(C)=C1N=CC(C(C)(C)C)=CN1: CC(C)c1ncc(C(C)(C)C)cn1, -96, -93, >99
- CC(C)=c1ncc(=C(N)O)cn1: CC(C)c1ncc(C(N)=O)cn1, -146, -144, >99
- CC(C)=C1N=CC(C(=N)O)=CN1: CC(C)c1ncc(C(N)=O)cn1, -134, -132, >99
- CC(C)=C1N=CC(C(=N)O)C=N1: CC(C)c1ncc(C(N)=O)cn1, -158, -158, >99
- CC(C)c1ncc(C(=N)O)cn1: CC(C)c1ncc(C(N)=O)cn1, -48, -49, >99
- CC(C)=C1N=CC(C2CC2)=CN1: CC(C)c1ncc(C2CC2)cn1, -96, -93, >99
- CC(C)=C1N=CC(CN)=CN1: CC(C)c1ncc(CN)cn1, -96, -93, >99
- CC(C)=C1N=CC(CO)=CN1: CC(C)c1ncc(CO)cn1, -90, -87, >99
- CC(C)=C1N=CC(F)=CN1: CC(C)c1ncc(F)cn1, -109, -104, >99
- CC(C)=C1N=CC(N(C)C)=CN1: CC(C)c1ncc(N(C)C)cn1, -104, -102, >99
- C=C(C)C1=NCC(O)=CN1: CC(C)c1ncc(O)cn1, -108, -106, >99
- CC(C)=C1N=CC(=O)CN1: CC(C)c1ncc(O)cn1, -94, -91, >99
- CC(C)C1=NCC(=O)C=N1: CC(C)c1ncc(O)cn1, -82, -80, >99
- C=C(C)C1=NCC(=O)CN1: CC(C)c1ncc(O)cn1, -75, -73, >99